Computed reaction energies (gas phase, 298.15 K, ±0.03 eV)

| reaction | reaction enthalpy (eV) | Gibbs energy of reaction (eV) |
| --- | --- | --- |
| c1ccc(Cc2ccc(C3CC3)cc2)cc1 + chlorine, ClCl ⇌ Clc1ccc(Cc2ccc(C3CC3)cc2)cc1 + hydrogen chloride, Cl | -1.281 | -1.252 |
| c1ccc(Cc2ccc(C3CC3)cc2)cc1 + methane, C ⇌ (4-methylphenyl)cyclopropane, Cc1ccc(C2CC2)cc1 + toluene, Cc1ccccc1 | 0.117 | -0.055 |
| C=Cc1snnc1C + hydrogen bromide, Br ⇌ Cc1nnsc1CCBr | -0.618 | -0.135 |
| C=Cc1snnc1C + water, O ⇌ Cc1nnsc1CCO | -0.306 | 0.183 |
| CN(C)c1conn1 + chlorine, ClCl ⇌ CN(C)c1nnoc1Cl + hydrogen chloride, Cl | -0.974 | -0.957 |
| CN(C)c1conn1 + chlorine, ClCl ⇌ CN(CCl)c1conn1 + hydrogen chloride, Cl | -1.401 | -1.379 |
| CCCCOS(=O)(=O)O + methane, C ⇌ butane, CCCC + COS(=O)(=O)O | 0.269 | 0.189 |
| CCCCOS(=O)(=O)O + water, O ⇌ 1-butanol, CCCCO + O=S(=O)(O)O | 0.277 | 0.221 |
| CN=C(CC(C)=O)c1ccco1 + methylamine, CN ⇌ CN=C(C)CC(=NC)c1ccco1 + water, O | -0.030 | 0.048 |
| CN=C(CC(C)=O)c1ccco1 + hydrogen, [H][H] ⇌ CN=C(CC(C)O)c1ccco1 | -0.724 | -0.273 |
| CNc1nnsn1 + chlorine, ClCl ⇌ ClCNc1nnsn1 + hydrogen chloride, Cl | -1.305 | -1.276 |
| CC(C#N)c1ccc([N+](=O)[O-])cc1 + methane, C ⇌ ethane, CC + N#CCc1ccc([N+](=O)[O-])cc1 | 0.213 | 0.164 |
| CC(C#N)c1ccc([N+](=O)[O-])cc1 + nitric acid, O[N+](=O)[O-] ⇌ CC(C#N)c1ccc([N+](=O)[O-])c([N+](=O)[O-])c1 + water, O | -0.799 | -0.728 |
| O=CCOC(=O)CCl + hydroxylamine, NO ⇌ O=C(CCl)OCC=NO + water, O | -0.570 | -0.519 |
| O=CCOC(=O)CCl + chlorine, ClCl ⇌ O=CCOC(=O)C(Cl)Cl + hydrogen chloride, Cl | -1.006 | -0.972 |